Conformers, calculated (isolated molecules, atoms numbered as in the SMILES, hydrogens last, from a machine-learned potential, ±0.4 kJ/mol):

**CC(C)(CCO)c1n[nH]c(C(=O)O/N=C/c2[nH]ncc2C(N)=O)n1**

conformer	shape	ΔE (kJ/mol)
1	C1-C2-C4-C5 -167°; C2-C4-C5-O6 -76°; C4-C5-O6-H35 62°; C1-C2-C7-N8 -5°; N9-C10-C11-O12 0°; hydrogen bond O6-H···N24 1.94 Å	0.00
2	C1-C2-C4-C5 171°; C2-C4-C5-O6 -107°; C4-C5-O6-H35 53°; C1-C2-C7-N8 79°; N9-C10-C11-O12 0°; hydrogen bond O6-H···N24 2.02 Å	4.34
3	C1-C2-C4-C5 -55°; C2-C4-C5-O6 -177°; C4-C5-O6-H35 -62°; C1-C2-C7-N8 139°; N9-C10-C11-O12 0°	10.80
4	C1-C2-C4-C5 -62°; C2-C4-C5-O6 176°; C4-C5-O6-H35 56°; C1-C2-C7-N8 -126°; N9-C10-C11-O12 -2°	12.22
5	C1-C2-C4-C5 180°; C2-C4-C5-O6 -178°; C4-C5-O6-H35 61°; C1-C2-C7-N8 -61°; N9-C10-C11-O12 -178°	17.46

**CC(C)[C@@H](C)CCN(C)C**

conformer	shape	ΔE (kJ/mol)
1	C1-C2-C4-C5 61°; C2-C4-C6-C7 53°; C4-C6-C7-N8 51°; C6-C7-N8-C9 -173°	0.00
2	C1-C2-C4-C5 -67°; C2-C4-C6-C7 173°; C4-C6-C7-N8 -52°; C6-C7-N8-C9 -65°	0.80
3	C1-C2-C4-C5 60°; C2-C4-C6-C7 57°; C4-C6-C7-N8 167°; C6-C7-N8-C9 -171°	3.71
4	C1-C2-C4-C5 164°; C2-C4-C6-C7 168°; C4-C6-C7-N8 -166°; C6-C7-N8-C9 -65°	4.53
5	C1-C2-C4-C5 -60°; C2-C4-C6-C7 167°; C4-C6-C7-N8 -169°; C6-C7-N8-C9 -68°	4.53

**COc1ccccc1/C=N/O**

conformer	shape	ΔE (kJ/mol)
1	C1-O2-C3-C4 -1°; C7-C8-C9-N10 -1°; C9-N10-O11-H20 180°	0.00
2	C1-O2-C3-C4 82°; C7-C8-C9-N10 -5°; C9-N10-O11-H20 -180°	10.96

**C[Si](C)(C)c1cncc(CO)n1**

conformer	shape	ΔE (kJ/mol)
1	C1-Si2-C5-C6 121°; C8-C9-C10-O11 -177°; C9-C10-O11-H26 -4°; hydrogen bond O11-H···N12 1.99 Å	0.00
2	C1-Si2-C5-C6 71°; C8-C9-C10-O11 180°; C9-C10-O11-H26 0°; hydrogen bond O11-H···N12 1.99 Å	3.20
3	C1-Si2-C5-C6 119°; C8-C9-C10-O11 -1°; C9-C10-O11-H26 179°	8.40